## Electron affinities of radicals, calculated (gas phase, 298.15 K, ±0.5 kcal/mol)

radical: anion; electron affinity (kcal/mol)
O=C1N[C](S)C(=O)N1: O=c1[nH]c(=O)[c-](S)[nH]1; 46.1
O=C1NC(=O)C([S])N1: O=C1NC(=O)C([S-])N1; 71.1
O=C1[N]C(S)C(=O)N1: O=C1[N-]C(S)C(=O)N1; 82.0
O=C1[N]C(=O)C(S)N1: O=C1[N-]C(=O)C(S)N1; 98.6